Isomers (computed, isolated molecules, 298.15 K)

C8H8O4 (±0.01 eV)

| isomer | ΔH relative to the lowest isomer listed (eV) |
| --- | --- |
| C#C[C@H]1COC(=O)[C@@H]1C(=O)OC | 0.000 |
| C#C[C@H]1COC(=O)[C@H]1C(=O)OC | 0.054 |

C7H8BClF3N3O5 (±0.013 eV)

| isomer | ΔH relative to the lowest isomer listed (eV) |
| --- | --- |
| OCC[C@H](/C(=N\OC(F)(F)F)B(O)O)c1nc(Cl)no1 | 0.000 |
| OCC[C@H](/C(=N/OC(F)(F)F)B(O)O)c1nc(Cl)no1 | 0.012 |

C12H16N2O2 (±0.011 eV)

| isomer | ΔH relative to the lowest isomer listed (eV) |
| --- | --- |
| CN(C)CC(=O)/C=C(\O)c1ccc(N)cc1 | 0.000 |
| CN(C)CC(=O)/C=C(/O)c1ccc(N)cc1 | 0.617 |

C9H9N3O (±0.02 eV)

| isomer | ΔH relative to the lowest isomer listed (eV) |
| --- | --- |
| Cc1ccc2nc(C(N)=O)[nH]c2c1 | 0.000 |
| Cc1nc2ccc(C(N)=O)cc2[nH]1 | 0.079 |
| CC(=O)c1nc2ccc(N)cc2[nH]1 | 0.646 |
| NCc1nc2ccc(C=O)cc2[nH]1 | 1.010 |
| Nc1ccc(-c2cc(N)on2)cc1 | 2.324 |
| NCc1cc(-c2ccncc2)no1 | 2.911 |

C11H11NO (±0.01 eV)

| isomer | ΔH relative to the lowest isomer listed (eV) |
| --- | --- |
| Cc1ccc(/C=C/C=N/C=O)cc1 | 0.000 |
| Cc1ccc(/C=C/C=N\C=O)cc1 | 0.075 |
| Cc1ccc(/C=C\C=N\C=O)cc1 | 0.132 |
| Cc1ccc(/C=C\C=N/C=O)cc1 | 0.223 |

C16H17NO2 (±0.04 eV)

| isomer | ΔH relative to the lowest isomer listed (eV) |
| --- | --- |
| O=C(Oc1cccc2ccccc12)[C@H]1CCCNC1 | 0.000 |
| N#C[C@]1(C(=O)C2CCCC2)OCCc2ccccc21 | 1.032 |
| CC(C)(CN)c1cccc2ccc(C=O)c(C=O)c12 | 1.319 |
| O/N=C/c1cccc2cc(C[C@H]3CCCO3)ccc12 | 1.901 |

C10H7ClF2N2 (±0.03 eV)

| isomer | ΔH relative to the lowest isomer listed (eV) |
| --- | --- |
| FC(F)c1cc(-c2ccc(Cl)cc2)[nH]n1 | 0.000 |
| FC(F)c1cc(-c2ccc(Cl)cc2)n[nH]1 | 0.048 |

C12H24N2 (±0.01 eV)

| isomer | ΔH relative to the lowest isomer listed (eV) |
| --- | --- |
| CN(C)[C@H]1CCCCC[C@H]2NCC[C@@H]21 | 0.000 |
| CN(C)[C@H]1CCCCC[C@@H]2NCC[C@H]12 | 0.025 |
| CN(C)[C@H]1CCCCC[C@@H]2NCC[C@@H]12 | 0.058 |
| CN(C)[C@H]1CCCCC[C@H]2NCC[C@H]21 | 0.167 |